Dissociation curves (computed, isolated molecules, molecules kept rigid in the shapes that they have in contact, zero with the same shapes far apart, ±0.4 kJ/mol)

ethylene, C=C and thiophene, c1ccsc1, C···S:

distance (Å): energy (kJ/mol)
- 3.48: -4
- 3.68: -7
- 3.88: -8
- 4.08: -8
- 4.28: -7
- 4.58: -5
- 4.88: -4
- 5.38: -2
- 5.88: -1
- 6.88: 0
- 7.88: 0
- 9.88: 0

CC#CC(Cl)Cl and c1cnc[nH]1, Cl···N:

- 3.10: -22
- 3.30: -29
- 3.50: -30
- 3.70: -29
- 3.90: -27
- 4.20: -23
- 4.50: -19
- 5.00: -14
- 5.50: -10
- 6.50: -5
- 7.50: -3
- 9.50: -1